## Heats of reaction, computed (gas phase, 298.15 K, machine-learned potential, ±0.6 kcal/mol)

reaction: type, ΔH (kcal/mol), ΔG (kcal/mol), log10 K
- C=NC(=O)CN(C)C + methane (C) ⇌ C=NC=O + CCN(C)C: exchange of groups with methane, 10.1, 8.2, -6.0
- C=NC(=O)CN(C)C + chlorine (ClCl) ⇌ C=NC(=O)C(Cl)N(C)C + hydrogen chloride (Cl): chlorination of a saturated carbon, -32.8, -32.2, 23.6
- C=NC(=O)CN(C)C + hydrogen ([H][H]) ⇌ CNC(=O)CN(C)C: hydrogenation of the C=N bond, -40.6, -32.1, 23.6
- C=NC(=O)CN(C)C + chlorine (ClCl) ⇌ C=NC(=O)CN(C)CCl + hydrogen chloride (Cl): chlorination of a saturated carbon, -34.8, -34.0, 25.0
- CSC(O)CC(=O)CN(C)C + methanol (CO) ⇌ COC(O)(CC(O)SC)CN(C)C: addition of methanol to the carbonyl group, -8.2, 4.6, -3.3
- CSC(O)CC(=O)CN(C)C + methane (C) ⇌ CCC(O)SC + CN(C)CC=O: exchange of groups with methane, 12.0, 8.0, -5.8
- CSC(O)CC(=O)CN(C)C + chlorine (ClCl) ⇌ CN(C)CC(=O)CC(O)SCCl + hydrogen chloride (Cl): chlorination of a saturated carbon, -25.9, -25.4, 18.6
- CSC(O)CC(=O)CN(C)C + hydroxylamine (NO) ⇌ CSC(O)CC(CN(C)C)=NO + water (O): oxime formation, -10.6, -9.0, 6.6